**Enthalpies of homolysis of CSSCC1CC1, computed (isolated molecules, 298.15 K, ±0.019 eV)**

bond: radicals formed; enthalpy of homolysis (eV)
C-H: CSSCC1[CH]C1 + [H]; 4.716
C-H: CSSC[C]1CC1 + [H]; 4.627
C-H: [CH2]SSCC1CC1 + [H]; 4.138
C-C: [CH2]SSC + [CH]1CC1; 4.051
C-H: CSS[CH]C1CC1 + [H]; 4.031
S-S: C[S] + [S]CC1CC1; 2.816
C-S: [CH3] + [S]SCC1CC1; 2.547
C-S: CS[S] + [CH2]C1CC1; 2.454